**Enthalpies of isomers of C7H14OSSi (calculated, gas phase, 298.15 K, ±0.8 kJ/mol)**

| isomer | enthalpy above the lowest of these (kJ/mol) |
| --- | --- |
| C=C[C@@H](OC/C=C/[SiH3])SC | 0 |
| C=C[C@@H](OC/C=C\[SiH3])SC | 7 |